Heats of reaction, computed (isolated molecules, 298.15 K, machine-learned potential, ±0.02 eV):

| reaction | type | ΔH (eV) | ΔG (eV) |
| --- | --- | --- | --- |
| CO[SiH2]C1CO1 + chlorine (ClCl) -> CO[SiH2]C1OC1Cl + hydrogen chloride (Cl) | chlorination of a saturated carbon | -1.330 | -1.305 |
| CO[SiH2]C1CO1 + chlorine (ClCl) -> CO[SiH2]C1(Cl)CO1 + hydrogen chloride (Cl) | chlorination of a saturated carbon | -1.402 | -1.370 |
| CO[SiH2]C1CO1 + water (O) -> CO[SiH2]C(O)CO | opening of the epoxide with water | -0.886 | -0.444 |
| ClC1CCSCC1 + chlorine (ClCl) -> ClC1CCSC(Cl)C1 + hydrogen chloride (Cl) | chlorination of a saturated carbon | -1.269 | -1.248 |
| ClC1CCSCC1 -> C1=CCSCC1 + hydrogen chloride (Cl) | loss of hydrogen chloride | 0.740 | 0.253 |
| ClC1CCSCC1 + water (O) -> OC1CCSCC1 + hydrogen chloride (Cl) | exchange of chlorine for hydroxyl | 0.241 | 0.255 |
| ClC1CCSCC1 + chlorine (ClCl) -> ClC1CCSCC1Cl + hydrogen chloride (Cl) | chlorination of a saturated carbon | -1.274 | -1.245 |
| ClC1CCSCC1 + hydrogen peroxide (OO) -> O=S1CCC(Cl)CC1 + water (O) | oxidation of the sulfur atom with hydrogen peroxide | -2.321 | -2.256 |
| PCOc1ccccc1 + nitric acid (O[N+](=O)[O-]) -> O=[N+]([O-])c1ccc(OCP)cc1 + water (O) | nitration of the aromatic ring with nitric acid | -1.361 | -1.296 |
| PCOc1ccccc1 + chlorine (ClCl) -> PCOc1cccc(Cl)c1 + hydrogen chloride (Cl) | chlorination of the aromatic ring | -1.279 | -1.258 |
| PCOc1ccccc1 + nitric acid (O[N+](=O)[O-]) -> O=[N+]([O-])c1cccc(OCP)c1 + water (O) | nitration of the aromatic ring with nitric acid | -1.334 | -1.275 |
| PCOc1ccccc1 + chlorine (ClCl) -> PCOc1ccc(Cl)cc1 + hydrogen chloride (Cl) | chlorination of the aromatic ring | -1.255 | -1.230 |
| PCOc1ccccc1 + chlorine (ClCl) -> PC(Cl)Oc1ccccc1 + hydrogen chloride (Cl) | chlorination of a saturated carbon | -1.287 | -1.253 |
| FC(F)C1=NCCO1 + chlorine (ClCl) -> FC(F)C1=NCC(Cl)O1 + hydrogen chloride (Cl) | chlorination of a saturated carbon | -1.334 | -1.287 |
| FC(F)C1=NCCO1 + chlorine (ClCl) -> FC(F)C1=NC(Cl)CO1 + hydrogen chloride (Cl) | chlorination of a saturated carbon | -1.273 | -1.229 |
| FC(F)C1=NCCO1 + methane (C) -> CC1=NCCO1 + FCF | exchange of groups with methane | -0.034 | -0.105 |
| FC(F)C1=NCCO1 + hydrogen ([H][H]) -> FC(F)C1NCCO1 | hydrogenation of the C=N bond | -0.661 | -0.243 |
| ON=CC(F)F + methane (C) -> C=NO + CC(F)F | exchange of groups with methane | 0.027 | -0.044 |
| ON=CC(F)F + hydrogen ([H][H]) -> ONCC(F)F | hydrogenation of the C=N bond | -0.792 | -0.414 |
| ON=CC(F)F + methane (C) -> CC=NO + FCF | exchange of groups with methane | 0.148 | 0.079 |
| ON=CC(F)F + chlorine (ClCl) -> ON=CC(F)(F)Cl + hydrogen chloride (Cl) | chlorination of a saturated carbon | -1.153 | -1.122 |
| CSc1nc(C)co1 + chlorine (ClCl) -> CSc1nc(CCl)co1 + hydrogen chloride (Cl) | chlorination of a saturated carbon | -1.113 | -1.092 |
| CSc1nc(C)co1 + hydrogen peroxide (OO) -> Cc1coc(S(C)=O)n1 + water (O) | oxidation of the sulfur atom with hydrogen peroxide | -1.882 | -1.823 |
| CSc1nc(C)co1 + chlorine (ClCl) -> CSc1nc(C)c(Cl)o1 + hydrogen chloride (Cl) | chlorination of the aromatic ring | -1.122 | -1.108 |
| CSc1nc(C)co1 + chlorine (ClCl) -> Cc1coc(SCCl)n1 + hydrogen chloride (Cl) | chlorination of a saturated carbon | -1.086 | -1.055 |
| CSc1nc(C)co1 + nitric acid (O[N+](=O)[O-]) -> CSc1nc(C)c([N+](=O)[O-])o1 + water (O) | nitration of the aromatic ring with nitric acid | -1.057 | -1.018 |